Reaction enthalpies from bond strengths, computed (gas phase, 298.15 K, bond dissociation enthalpies in kJ/mol, ±2 kJ/mol):

C=CC(c1ccc(C)cc1)S(C)=O + hydrogen, [H][H] → C=CCS(C)=O + toluene, Cc1ccccc1: ΔH -22 kJ/mol
  broken: C-C in C=CC(c1ccc(C)cc1)S(C)=O 374, H-H in hydrogen, [H][H] 435
  formed: C-H in C=CCS(C)=O 359, C-H in toluene, Cc1ccccc1 472